Isomers of C7H9BO2 (computed, isolated molecules, 298.15 K, ±1.9 kJ/mol):

isomer	ΔH relative to the lowest isomer listed (kJ/mol)
Cc1ccccc1B(O)O	8.1
Cc1ccc(B(O)O)cc1	0.0